# Conformers, computed (gas phase, atoms numbered as in the SMILES, hydrogens last, ±0.1 kcal/mol)

## O=C(Nc1ncn[nH]1)[C@@H]1CCCCc2nn[nH]c21

conformer: shape, ΔE (kcal/mol)
1: O1-C2-N3-C4 -3°; C2-N3-C4-N5 -178°; O1-C2-C9-C10 99°; hydrogen bond N8-H···O1 2.14 Å; hydrogen bond N17-H···O1 2.13 Å, 0.00
2: O1-C2-N3-C4 0°; C2-N3-C4-N5 -179°; O1-C2-C9-C10 -176°; hydrogen bond N8-H···O1 2.13 Å; hydrogen bond N17-H···O1 2.13 Å, 0.97
3: O1-C2-N3-C4 0°; C2-N3-C4-N5 -179°; O1-C2-C9-C10 -173°; hydrogen bond N8-H···O1 2.13 Å; hydrogen bond N17-H···O1 2.23 Å, 1.74
4: O1-C2-N3-C4 -1°; C2-N3-C4-N5 -178°; O1-C2-C9-C10 -178°; hydrogen bond N8-H···O1 2.13 Å; hydrogen bond N17-H···O1 2.22 Å, 2.80

## OBCBr

1: H5-O1-B2-C3 0°; O1-B2-C3-Br4 0°, 0.00
2: H5-O1-B2-C3 177°; O1-B2-C3-Br4 -105°, 2.22

## CC(=O)CSC(=O)Cc1ccc(C)cc1

1: C1-C2-C4-S5 73°; C2-C4-S5-C6 -99°; C4-S5-C6-O7 4°; S5-C6-C8-C9 101°; C6-C8-C9-C10 -103°, 0.00
2: C1-C2-C4-S5 149°; C2-C4-S5-C6 -66°; C4-S5-C6-O7 2°; S5-C6-C8-C9 97°; C6-C8-C9-C10 77°, 0.10
3: C1-C2-C4-S5 147°; C2-C4-S5-C6 -65°; C4-S5-C6-O7 3°; S5-C6-C8-C9 100°; C6-C8-C9-C10 78°, 0.10
4: C1-C2-C4-S5 150°; C2-C4-S5-C6 -66°; C4-S5-C6-O7 2°; S5-C6-C8-C9 95°; C6-C8-C9-C10 -104°, 0.14
5: C1-C2-C4-S5 -153°; C2-C4-S5-C6 63°; C4-S5-C6-O7 2°; S5-C6-C8-C9 68°; C6-C8-C9-C10 47°, 0.49

## C1C[C@@H]2[C@@H](CN1)C[C@@H]1COS[C@@H]12

1: C12 on C3 equatorial; C7 on C4 equatorial, 0.00
2: C12 on C3 equatorial; C7 on C4 equatorial, 0.07
3: differs in other angles, 6.10
4: differs in other angles, 6.43

## C1C[C@@H]2[C@@H](CN1)C[C@H]1COS[C@@H]12

1: C12 on C3 equatorial; C7 on C4 equatorial, 0.00
2: differs in other angles, 3.55
3: differs in other angles, 3.78

## C1C[C@@H]2[C@@H](CN1)C[C@H]1COS[C@H]12

1: C12 on C3 equatorial; C7 on C4 equatorial, 0.00
2: C12 on C3 equatorial; C7 on C4 equatorial, 2.44
3: differs in other angles, 6.49